# Torsional profiles, computed (isolated molecules, the rest relaxed at each angle, atoms numbered as in the SMILES, hydrogens last, machine-learned potential, ±0.4 kJ/mol)

## C#C/C=C/O

| C3-C4-O5-H9 angle (degrees) | relative energy (kJ/mol) |
| --- | --- |
| -150 | 6.6 |
| -120 | 14.7 |
| -90 | 20.6 |
| -60 | 16.3 |
| -30 | 5.5 |
| 0 | 0.0 |
| 30 | 5.5 |
| 60 | 16.3 |
| 90 | 20.6 |
| 120 | 14.7 |
| 150 | 6.6 |
| 180 | 3.4 |

## C[S@@](=O)C(=O)C1CC1

| S2-C4-C6-C7 angle (degrees) | relative energy (kJ/mol) |
| --- | --- |
| -150 | 13.2 |
| -120 | 28.6 |
| -90 | 30.3 |
| -60 | 15.2 |
| -30 | 8.4 |
| 0 | 14.9 |
| 30 | 29.9 |
| 60 | 29.4 |
| 90 | 14.4 |
| 120 | 3.6 |
| 150 | 0.0 |
| 180 | 2.9 |

## BrCCC1CCC1

| Br1-C2-C3-C4 angle (degrees) | relative energy (kJ/mol) |
| --- | --- |
| -150 | 7.1 |
| -120 | 15.1 |
| -90 | 6.0 |
| -60 | 0.0 |
| -30 | 11.9 |
| 0 | 22.7 |
| 30 | 11.9 |
| 60 | 0.0 |
| 90 | 6.0 |
| 120 | 15.1 |
| 150 | 7.1 |
| 180 | 0.7 |

## O=C(O)[C@@H]1CCN=N1

| O1-C2-C4-C5 angle (degrees) | relative energy (kJ/mol) |
| --- | --- |
| -150 | 5.6 |
| -120 | 3.7 |
| -90 | 5.8 |
| -60 | 8.9 |
| -30 | 6.1 |
| 0 | 1.2 |
| 30 | 0.2 |
| 60 | 3.3 |
| 90 | 6.3 |
| 120 | 9.2 |
| 150 | 11.5 |
| 180 | 10.1 |

## O=CC1=CCCC1

| O1-C2-C3-C4 angle (degrees) | relative energy (kJ/mol) |
| --- | --- |
| -150 | 5.1 |
| -120 | 21.1 |
| -90 | 33.2 |
| -60 | 23.8 |
| -30 | 14.9 |
| 0 | 12.4 |
| 30 | 14.9 |
| 60 | 23.8 |
| 90 | 33.2 |
| 120 | 21.1 |
| 150 | 5.1 |
| 180 | 0.0 |